Computed enthalpies of isomers (gas phase, 298.15 K, ±0.5 kcal/mol)

**C9H10O2**

isomer	relative enthalpy (kcal/mol)
C=C[C@H](C=O)O/C=C/C#CC	42.9
OCCC1=C[C@H]1c1ccco1	33.1
CC#C/C=C/C=C/C(=O)OC	12.6
C=C/C=C(\C(=C)C)C(=O)C=O	10.0
COc1ccc([C@H]2CO2)cc1	0.0

**C9H12O3**

isomer	relative enthalpy (kcal/mol)
C#CCC[C@H](OC(C)=O)[C@H]1CO1	31.5
C#CC[C@H](CC(C)=O)OC(C)=O	1.6
CC#CC[C@H](OC(C)=O)C(C)=O	0.0